## Calculated bond strengths of CCC(N)C(=O)OCN (isolated molecules, 298.15 K, some bonds left out, from a machine-learned potential, ±0.5 kcal/mol)

bond: radicals formed; bond dissociation enthalpy (kcal/mol)
C-C: ethyl radical ([CH2]C) + N[CH]C(=O)OCN; 70.1
C-H: CC[C](N)C(=O)OCN + hydrogen atom ([H]); 80.9
C-N: CC[CH]C(=O)OCN + amino radical ([NH2]); 82.0
C-C: CC[CH]N + NCO[C]=O; 87.0
C-C: methyl radical ([CH3]) + [CH2]C(N)C(=O)OCN; 91.8
C-N: [CH2]OC(=O)C(N)CC + amino radical ([NH2]); 92.0
C-H: CCC(N)C(=O)O[CH]N + hydrogen atom ([H]); 98.0
C-H: C[CH]C(N)C(=O)OCN + hydrogen atom ([H]); 99.9
C-O: CCC(N)[C]=O + NC[O]; 100.1
N-H: CCC([NH])C(=O)OCN + hydrogen atom ([H]); 102.6
C-H: [CH2]CC(N)C(=O)OCN + hydrogen atom ([H]); 103.1
N-H: CCC(N)C(=O)OC[NH] + hydrogen atom ([H]); 105.1